Vibrations, calculated (isolated molecules, harmonic):

COC(=O)c1cocc1S(C)(=O)=O, C7H8O5S

Frequencies (harmonic, cm-1): 42, 79, 104, 120, 140, 160, 173, 216, 231, 279, 287, 325, 358, 365, 451, 512, 537, 579, 617, 646, 773, 781, 818, 837, 862, 898, 976, 989, 992, 1084, 1101, 1181, 1186, 1186, 1218, 1232, 1247, 1332, 1352, 1382, 1429, 1456, 1476, 1483, 1497, 1508, 1567, 1604, 1788, 3061, 3069, 3154, 3166, 3185, 3186, 3294, 3301
Zero-point energy: 95.6 kcal/mol
Entropy at 298.15 K (vibrations below 60 cm^-1 counted as 60): 467.0 J/(mol K)
Rotational constants (GHz): 1.111, 0.571, 0.415

COc1ccoc1, C5H6O2

Frequencies (harmonic, cm-1): 114, 217, 242, 344, 475, 602, 646, 667, 698, 766, 860, 878, 991, 1037, 1080, 1108, 1186, 1212, 1229, 1273, 1326, 1437, 1478, 1501, 1517, 1553, 1655, 3018, 3083, 3165, 3270, 3292, 3302
Zero-point energy: 64.6 kcal/mol
Entropy at 298.15 K (vibrations below 60 cm^-1 counted as 60): 326.7 J/(mol K)
Rotational constants (GHz): 7.573, 2.064, 1.639

COc1cocc1-c1ccccc1, C11H10O2

Frequencies (harmonic, cm-1): 42, 88, 103, 128, 213, 223, 282, 313, 338, 395, 410, 507, 582, 600, 627, 653, 664, 707, 721, 722, 771, 809, 858, 885, 932, 989, 1004, 1008, 1021, 1055, 1076, 1092, 1100, 1173, 1186, 1195, 1203, 1225, 1252, 1283, 1311, 1343, 1357, 1421, 1477, 1485, 1501, 1516, 1528, 1602, 1623, 1651, 1671, 3018, 3085, 3163, 3177, 3184, 3194, 3206, 3214, 3278, 3301
Zero-point energy: 115.4 kcal/mol
Entropy at 298.15 K (vibrations below 60 cm^-1 counted as 60): 429.2 J/(mol K)
Rotational constants (GHz): 1.549, 0.547, 0.419